Torsional profiles of ClCc1ccccc1, computed (gas phase, the rest relaxed at each angle, atoms numbered as in the SMILES, hydrogens last, ±0.4 kJ/mol)

Cl1-C2-C3-C4 angle (degrees): energy (kJ/mol)
0: 5
30: 4
60: 1
90: 0
120: 1
150: 3
180: 5
210: 3
240: 1
270: 0
300: 1
330: 4